Geometry (calculated, isolated molecules, Å, at the energy minimum)

23
C7H4F3N5O4
C 0.65 -1.41 0.84
H 1.37 -2.23 -1.57
H 2.06 -3.00 1.04
N 0.08 1.25 -2.22
H 2.67 -1.58 0.18
O -0.46 2.01 -3.19
N -1.81 2.22 -2.90
C -1.95 -0.75 -0.11
F -0.88 3.13 0.41
O -1.03 1.00 1.03
N 1.34 -0.37 3.15
O 1.45 -2.89 -0.88
C -0.35 2.18 1.18
C -0.82 0.22 -0.14
N -2.78 -1.55 -0.12
F 0.93 2.08 0.87
N -2.07 1.63 -1.83
C 1.81 -2.24 0.31
C -0.90 1.03 -1.41
C 1.01 -0.80 2.13
F -0.48 2.54 2.44
H -0.23 -2.04 0.96
O 0.40 -0.42 -0.16
SMILES: N#C[C@H](CO)O[C@@](C#N)(OC(F)(F)F)c1nnon1